**Bond lengths and angles (calculated, gas phase, atoms numbered as in the SMILES, hydrogens last)**

**C[C@](O)([C@H]1CO[C@H]2[C@@H](F)[C@H]2C1)[C@]12CCCC[C@@H]1S[C@H]([Si](C)(C)C)N2**

bond	length (Å)
C1-C2	1.526
C2-O3	1.427
C2-C4	1.552
C4-C5	1.535
C5-O6	1.432
O6-C7	1.386
C7-C8	1.496
C8-F9	1.360
C8-C10	1.493
C10-C11	1.512
C2-C12	1.598
C12-C13	1.544
C13-C14	1.542
C14-C15	1.537
C15-C16	1.536
C16-C17	1.511
C17-S18	1.817
S18-C19	1.808
C19-Si20	1.894
Si20-C21	1.867
Si20-C22	1.864
Si20-C23	1.868
C19-N24	1.483
C11-C4	1.533
C17-C12	1.539
C10-C7	1.519
N24-C12	1.488

angle	value (degrees)
C1-C2-O3	103.0
C1-C2-C4	109.1
C1-C2-C12	115.9
O3-C2-C4	107.0
O3-C2-C12	110.4
C4-C2-C12	110.9
C2-C4-C5	115.3
C2-C4-C11	113.5
C5-C4-C11	108.2
C4-C5-O6	113.4
C5-O6-C7	114.7
O6-C7-C8	115.0
O6-C7-C10	113.8
C8-C7-C10	59.3

**N#C[C@H](C=O)Cc1ccc(Cl)cc1**

bond	length (Å)
N1#C2	1.156
C2-C3	1.463
C3-C4	1.530
C4=O5	1.202
C3-C6	1.540
C6-C7	1.505
C7:C8	1.395
C8:C9	1.389
C9:C10	1.388
C10-Cl11	1.731
C10:C12	1.388
C12:C13	1.390
C13:C7	1.395

angle	value (degrees)
N1-C2-C3	179.2
C2-C3-C4	110.3
C2-C3-C6	112.8
C4-C3-C6	112.5
C3-C4-O5	122.0
C3-C6-C7	113.3
C6-C7-C8	120.5
C6-C7-C13	120.8
C8-C7-C13	118.7
C7-C8-C9	121.0
C8-C9-C10	119.1
C9-C10-Cl11	119.5
C9-C10-C12	121.1
Cl11-C10-C12	119.5

**CCc1cccc(/C=C/CF)c1**

bond	length (Å)
C1-C2	1.528
C2-C3	1.504
C3:C4	1.398
C4:C5	1.388
C5:C6	1.390
C6:C7	1.396
C7-C8	1.467
C8=C9	1.337
C9-C10	1.486
C10-F11	1.394
C7:C12	1.400
C12:C3	1.389

angle	value (degrees)
C1-C2-C3	111.7
C2-C3-C4	120.4
C2-C3-C12	120.8
C4-C3-C12	118.8
C3-C4-C5	120.5
C4-C5-C6	120.0
C5-C6-C7	120.6
C6-C7-C8	118.7
C6-C7-C12	118.5
C8-C7-C12	122.8
C7-C8-C9	126.9
C8-C9-C10	122.4
C9-C10-F11	110.0
C7-C12-C3	121.6